## Calculated heats of reaction (gas phase, 298.15 K, ±0.4 to 1 kcal/mol)

reaction	type	heat of reaction (kcal/mol)	Gibbs energy of reaction (kcal/mol)
C=Cc1ccc2cc([N+](=O)[O-])oc2c1 + chlorine, ClCl -> C=Cc1cc2oc([N+](=O)[O-])cc2cc1Cl + hydrogen chloride, Cl	chlorination of the aromatic ring	-27.2	-26.6
C=Cc1ccc2cc([N+](=O)[O-])oc2c1 + nitric acid, O[N+](=O)[O-] -> C=Cc1ccc2cc([N+](=O)[O-])oc2c1[N+](=O)[O-] + water, O	nitration of the aromatic ring with nitric acid	-20.2	-18.8
CC=C=CN + hydrogen chloride, Cl -> CC=CC(N)Cl	addition of hydrogen chloride to the C=C bond	-29.3	-18.2
CC=C=CN + methane, C -> C=C=CN + ethane, CC	exchange of groups with methane	4.6	4.1
O=C1CC([N+](=O)[O-])CN1Cl + 3 hydrogen, [H][H] -> NC1CC(=O)N(Cl)C1 + 2 water, O	reduction of the nitro group with hydrogen	-106.8	-103.4
O=C1CC([N+](=O)[O-])CN1Cl + chlorine, ClCl -> O=C1CC(Cl)([N+](=O)[O-])CN1Cl + hydrogen chloride, Cl	chlorination of a saturated carbon	-24.3	-23.5
Cc1ccc(C=CC(=O)CS(C)(=O)=O)cc1 + water, O -> Cc1ccc(CC(O)C(=O)CS(C)(=O)=O)cc1	addition of water to the C=C bond	-6.8	5.0
Cc1ccc(C=CC(=O)CS(C)(=O)=O)cc1 + 1,3-butadiene, C=CC=C -> Cc1ccc(C2CC=CCC2C(=O)CS(C)(=O)=O)cc1	Diels-Alder reaction with 1,3-butadiene	-36.6	-21.5